## Calculated reaction enthalpies from bond strengths (isolated molecules, 298.15 K, bond dissociation enthalpies in kJ/mol, ±2 kJ/mol)

CCC(C)C(F)(F)F + CCl (chloromethane) → CCC (propane) + CC(Cl)C(F)(F)F; broken C-C in CCC(C)C(F)(F)F 374.2, C-Cl in CCl (chloromethane) 349.7; formed C-C in CCC (propane) 372.4, C-Cl in CC(Cl)C(F)(F)F 342.8; ΔH 723.9 - 715.2 = 8.7 kJ/mol